Calculated conformers (gas phase, atoms numbered as in the SMILES, hydrogens last, machine-learned potential, ±0.1 kcal/mol):

CCc1cc(N(C)C)ccn1:

| conformer | shape | energy above the lowest (kcal/mol) |
| --- | --- | --- |
| 1 | C1-C2-C3-C4 109°; C4-C5-N6-C7 166° | 0.00 |
| 2 | C1-C2-C3-C4 -109°; C4-C5-N6-C7 165° | 0.00 |

CCc1cc(OC(C)=O)ccn1:

| conformer | shape | energy above the lowest (kcal/mol) |
| --- | --- | --- |
| 1 | C1-C2-C3-C4 103°; C4-C5-O6-C7 -50°; C5-O6-C7-C8 178° | 0.00 |
| 2 | C1-C2-C3-C4 -108°; C4-C5-O6-C7 136°; C5-O6-C7-C8 177° | 0.08 |
| 3 | C1-C2-C3-C4 108°; C4-C5-O6-C7 49°; C5-O6-C7-C8 -179° | 0.08 |
| 4 | C1-C2-C3-C4 -106°; C4-C5-O6-C7 -135°; C5-O6-C7-C8 -177° | 0.09 |

CCc1cc(SC)ccn1:

| conformer | shape | energy above the lowest (kcal/mol) |
| --- | --- | --- |
| 1 | C1-C2-C3-C4 107°; C4-C5-S6-C7 180° | 0.00 |
| 2 | C1-C2-C3-C4 105°; C4-C5-S6-C7 -1° | 0.04 |
| 3 | C1-C2-C3-C4 113°; C4-C5-S6-C7 2° | 0.05 |